## Calculated reaction enthalpies from bond strengths (gas phase, 298.15 K, bond dissociation enthalpies in kJ/mol, ±2 kJ/mol)

O=C(O)C1CC1=O + C -> CC(=O)C1CC1=O + O
Broken: C-O in O=C(O)C1CC1=O 456, C-H in C 438
Formed: C-C in CC(=O)C1CC1=O 360, O-H in O 496
ΔH = 894 - 856 = 38 kJ/mol

C#CCC(=S)C#C + BrBr -> C#CC(=S)CBr + C#CBr
Broken: C-C in C#CCC(=S)C#C 439, Br-Br in BrBr 192
Formed: C-Br in C#CC(=S)CBr 212, C-Br in C#CBr 399
ΔH = 631 - 611 = 20 kJ/mol

Cc1ccncc1C + ClCl -> Cc1cnccc1Cl + CCl
Broken: C-C in Cc1ccncc1C 433, Cl-Cl in ClCl 242
Formed: C-Cl in Cc1cnccc1Cl 405, C-Cl in CCl 350
ΔH = 675 - 755 = -80 kJ/mol